Calculated deprotonation enthalpies of CC(=O)CC(=O)c1ccccc1 (isolated molecules, 298.15 K, machine-learned potential, ±2 kJ/mol)

ion formed: atom; deprotonation enthalpy (kJ/mol)
- CC(=O)[CH-]C(=O)c1ccccc1: C; 1412.6
- [CH2-]C(=O)CC(=O)c1ccccc1: C; 1492.5